Calculated bond strengths of O=C(CC(F)(F)F)NCBr (gas phase, 298.15 K, ±0.5 kcal/mol):

| bond | radicals formed | bond dissociation enthalpy (kcal/mol) |
| --- | --- | --- |
| C-F | O=C(C[C](F)F)NCBr + [F] | 126.7 |
| N-H | O=C(CC(F)(F)F)[N]CBr + [H] | 110.8 |
| C-H | O=C([CH]C(F)(F)F)NCBr + [H] | 100.1 |
| C-N | O=[C]CC(F)(F)F + [NH]CBr | 97.4 |
| C-N | [NH]C(=O)CC(F)(F)F + [CH2]Br | 97.0 |
| C-H | O=C(CC(F)(F)F)N[CH]Br + [H] | 96.3 |
| C-C | [CH2]C(=O)NCBr + F[C](F)F | 94.2 |
| C-C | O=[C]NCBr + [CH2]C(F)(F)F | 89.1 |
| C-Br | [CH2]NC(=O)CC(F)(F)F + [Br] | 64.1 |